## Tautomeric equilibria (computed, isolated molecules, 298.15 K, from a machine-learned potential, ±0.4 kcal/mol)

| tautomer A | tautomer B | ΔH (A to B) (kcal/mol) | ΔG (A to B) (kcal/mol) | B at equilibrium (%) |
| --- | --- | --- | --- | --- |
| NCC(=O)SCC1CC1 | N=CC(O)SCC1CC1 | 14.9 | 15.8 | <1 |
| NCC(=O)SCC1CC1 | NC=C(O)SCC1CC1 | 13.6 | 14.2 | <1 |
| N#CCCC(=O)c1cccs1 | N#CCC=C(O)c1cccs1 | 13.3 | 13.4 | <1 |